A molecule relaxed and distorted, computed positions (Å). Atoms in the order of the SMILES, hydrogens last

CC#C[C@H]1CC[C@H](P(C)C)C1:

Relaxed:
atom x y z
C1 2.105 2.758 -2.581
C2 0.880 2.223 -1.994
C3 -0.137 1.787 -1.510
C4 -1.349 1.225 -0.910
C5 -1.724 -0.120 -1.549
C6 -0.764 -1.134 -0.906
C7 -0.308 -0.498 0.435
P8 -0.579 -1.617 1.869
C9 0.743 -2.848 1.532
C10 0.265 -0.646 3.180
C11 -1.104 0.812 0.549
H12 1.897 3.657 -3.158
H13 2.567 2.029 -3.244
H14 2.826 3.014 -1.805
H15 -2.159 1.951 -0.994
H16 -2.754 -0.354 -1.276
H17 -1.657 -0.101 -2.634
H18 -1.259 -2.094 -0.754
H19 0.099 -1.310 -1.545
H20 0.757 -0.256 0.377
H21 0.830 -3.530 2.378
H22 1.708 -2.366 1.365
H23 0.484 -3.437 0.653
H24 -0.328 0.234 3.428
H25 1.261 -0.327 2.866
H26 0.355 -1.253 4.080
H27 -2.073 0.627 1.024
H28 -0.581 1.576 1.122

0.286 eV higher:
atom x y z
C1 2.105 2.758 -2.581
C2 0.880 2.223 -1.994
C3 -0.137 1.787 -1.510
C4 -1.349 1.225 -0.910
C5 -1.724 -0.120 -1.549
C6 -0.850 -1.117 -0.841
C7 -0.308 -0.498 0.435
P8 -0.579 -1.617 1.869
C9 0.743 -2.848 1.532
C10 0.265 -0.646 3.180
C11 -1.104 0.812 0.549
H12 1.897 3.657 -3.158
H13 2.567 2.029 -3.244
H14 2.826 3.014 -1.805
H15 -2.159 1.951 -0.994
H16 -2.754 -0.354 -1.276
H17 -1.657 -0.101 -2.634
H18 -1.259 -2.094 -0.754
H19 0.099 -1.310 -1.545
H20 0.757 -0.256 0.377
H21 0.830 -3.530 2.378
H22 1.708 -2.366 1.365
H23 0.484 -3.437 0.653
H24 -0.328 0.234 3.428
H25 1.261 -0.327 2.866
H26 0.355 -1.253 4.080
H27 -2.073 0.627 1.024
H28 -0.581 1.576 1.122